# Bond dissociation enthalpies of NS(=O)(=O)COC(F)(F)F (calculated, gas phase, 298.15 K, machine-learned potential, ±0.5 kcal/mol)

bond: radicals formed; bond dissociation enthalpy (kcal/mol)
C-S: N[S](=O)=O + [CH2]OC(F)(F)F; 68.3
N-S: [NH2] (amino radical) + O=[S](=O)COC(F)(F)F; 78.4
C-O: [CH2]S(N)(=O)=O + [O]C(F)(F)F; 93.8
C-H: NS(=O)(=O)[CH]OC(F)(F)F + [H] (hydrogen atom); 99.4
C-O: NS(=O)(=O)C[O] + F[C](F)F; 101.6
N-H: [NH]S(=O)(=O)COC(F)(F)F + [H] (hydrogen atom); 108.1
C-F: NS(=O)(=O)CO[C](F)F + [F] (fluorine atom); 127.0